Calculated conformers (gas phase, atoms numbered as in the SMILES, hydrogens last, ±0.004 eV)

C#C[C@H]1C[C@H](OCc2nnc[nH]2)[C@H]1Cl:

{"conformer": "1", "shape": "C4-C5-O6-C7 94°; C5-O6-C7-C8 69°; O6-C7-C8-N9 -150°", "energy_above_the_lowest_ev": 0.000}
{"conformer": "2", "shape": "C4-C5-O6-C7 -173°; C5-O6-C7-C8 -61°; O6-C7-C8-N9 -92°", "energy_above_the_lowest_ev": 0.009}
{"conformer": "3", "shape": "C4-C5-O6-C7 169°; C5-O6-C7-C8 105°; O6-C7-C8-N9 106°", "energy_above_the_lowest_ev": 0.027}
{"conformer": "4", "shape": "C4-C5-O6-C7 -179°; C5-O6-C7-C8 -175°; O6-C7-C8-N9 -157°", "energy_above_the_lowest_ev": 0.033}
{"conformer": "5", "shape": "C4-C5-O6-C7 179°; C5-O6-C7-C8 -176°; O6-C7-C8-N9 -169°", "energy_above_the_lowest_ev": 0.036}

C#C[C@H]1C[C@H](OCc2nnc[nH]2)[C@@H]1Cl:

{"conformer": "1", "shape": "C4-C5-O6-C7 157°; C5-O6-C7-C8 62°; O6-C7-C8-N9 -128°", "energy_above_the_lowest_ev": 0.000}
{"conformer": "2", "shape": "C4-C5-O6-C7 158°; C5-O6-C7-C8 61°; O6-C7-C8-N9 -122°", "energy_above_the_lowest_ev": 0.001}
{"conformer": "3", "shape": "C4-C5-O6-C7 114°; C5-O6-C7-C8 71°; O6-C7-C8-N9 -150°", "energy_above_the_lowest_ev": 0.025}
{"conformer": "4", "shape": "C4-C5-O6-C7 -179°; C5-O6-C7-C8 160°; O6-C7-C8-N9 140°", "energy_above_the_lowest_ev": 0.027}
{"conformer": "5", "shape": "C4-C5-O6-C7 -176°; C5-O6-C7-C8 -70°; O6-C7-C8-N9 130°", "energy_above_the_lowest_ev": 0.052}

C#C[C@H]1C[C@@H](OCc2nnc[nH]2)[C@H]1Cl:

{"conformer": "1", "shape": "C4-C5-O6-C7 -160°; C5-O6-C7-C8 -59°; O6-C7-C8-N9 118°", "energy_above_the_lowest_ev": 0.000}
{"conformer": "2", "shape": "C4-C5-O6-C7 178°; C5-O6-C7-C8 -160°; O6-C7-C8-N9 -139°", "energy_above_the_lowest_ev": 0.037}
{"conformer": "3", "shape": "C4-C5-O6-C7 -176°; C5-O6-C7-C8 -150°; O6-C7-C8-N9 -149°", "energy_above_the_lowest_ev": 0.048}

C#C[C@H]1C[C@@H](OCc2nnc[nH]2)[C@@H]1Cl:

{"conformer": "1", "shape": "C4-C5-O6-C7 -92°; C5-O6-C7-C8 -70°; O6-C7-C8-N9 146°", "energy_above_the_lowest_ev": 0.000}
{"conformer": "2", "shape": "C4-C5-O6-C7 172°; C5-O6-C7-C8 62°; O6-C7-C8-N9 90°", "energy_above_the_lowest_ev": 0.017}
{"conformer": "3", "shape": "C4-C5-O6-C7 179°; C5-O6-C7-C8 179°; O6-C7-C8-N9 -156°", "energy_above_the_lowest_ev": 0.036}
{"conformer": "4", "shape": "C4-C5-O6-C7 -170°; C5-O6-C7-C8 -103°; O6-C7-C8-N9 -107°", "energy_above_the_lowest_ev": 0.036}
{"conformer": "5", "shape": "C4-C5-O6-C7 -173°; C5-O6-C7-C8 -103°; O6-C7-C8-N9 -103°", "energy_above_the_lowest_ev": 0.037}

C#C[C@H]1C[C@H](P(C)C)N[C@](O)(Nc2cnccn2)C1:

{"conformer": "1", "shape": "C4-C5-P6-C7 -175°; N9-C10-O11-H32 -172°; N9-C10-N12-C13 176°; C10-N12-C13-C14 163°; C2 on C3 axial; P6 on C5 equatorial; O11 on C10 axial; N12 on C10 equatorial; hydrogen bond O11-H···N18 2.00 Å", "energy_above_the_lowest_ev": 0.000}
{"conformer": "2", "shape": "C4-C5-P6-C7 65°; N9-C10-O11-H32 -172°; N9-C10-N12-C13 176°; C10-N12-C13-C14 165°; C2 on C3 axial; P6 on C5 equatorial; O11 on C10 axial; N12 on C10 equatorial; hydrogen bond O11-H···N18 2.00 Å", "energy_above_the_lowest_ev": 0.004}
{"conformer": "3", "shape": "C4-C5-P6-C7 76°; N9-C10-O11-H32 -171°; N9-C10-N12-C13 177°; C10-N12-C13-C14 163°; C2 on C3 axial; P6 on C5 equatorial; O11 on C10 axial; N12 on C10 equatorial; hydrogen bond O11-H···N18 2.00 Å", "energy_above_the_lowest_ev": 0.005}
{"conformer": "4", "shape": "C4-C5-P6-C7 -43°; N9-C10-O11-H32 88°; N9-C10-N12-C13 -70°; C10-N12-C13-C14 29°; C2 on C3 axial; P6 on C5 equatorial; O11 on C10 axial; N12 on C10 equatorial", "energy_above_the_lowest_ev": 0.037}
{"conformer": "5", "shape": "C4-C5-P6-C7 -40°; N9-C10-O11-H32 -66°; N9-C10-N12-C13 64°; C10-N12-C13-C14 -164°; C2 on C3 axial; P6 on C5 equatorial; O11 on C10 axial; N12 on C10 equatorial; hydrogen bond O11-H···N18 1.99 Å", "energy_above_the_lowest_ev": 0.072}

C#C[C@H]1C[C@H](P(C)C)N[C@@](O)(Nc2cnccn2)C1:

{"conformer": "1", "shape": "C4-C5-P6-C7 66°; N9-C10-O11-H32 167°; N9-C10-N12-C13 -173°; C10-N12-C13-C14 -168°; hydrogen bond O11-H···N18 1.96 Å", "energy_above_the_lowest_ev": 0.000}
{"conformer": "2", "shape": "C4-C5-P6-C7 63°; N9-C10-O11-H32 29°; N9-C10-N12-C13 67°; C10-N12-C13-C14 162°; C2 on C3 equatorial; P6 on C5 axial; O11 on C10 axial; N12 on C10 equatorial; hydrogen bond N9-H···N18 2.15 Å", "energy_above_the_lowest_ev": 0.022}
{"conformer": "3", "shape": "C4-C5-P6-C7 -173°; N9-C10-O11-H32 167°; N9-C10-N12-C13 -175°; C10-N12-C13-C14 -165°; hydrogen bond O11-H···N18 1.96 Å", "energy_above_the_lowest_ev": 0.028}
{"conformer": "4", "shape": "C4-C5-P6-C7 -83°; N9-C10-O11-H32 171°; N9-C10-N12-C13 -163°; C10-N12-C13-C14 173°; hydrogen bond O11-H···N18 2.05 Å", "energy_above_the_lowest_ev": 0.062}